Bond strengths (calculated, isolated molecules, 298.15 K, ±0.019 eV):

C=CC=NCCl

| bond | radicals formed | bond dissociation enthalpy (eV) |
| --- | --- | --- |
| C-C | [CH]=C + [CH]=NCCl | 4.579 |
| C-N | C=CC=[N] + [CH2]Cl | 3.208 |
| C-Cl | [CH2]N=CC=C + [Cl] | 2.861 |
| C-H | [CH]=CC=NCCl + [H] | 4.884 |
| C-H | C=[C]C=NCCl + [H] | 4.563 |
| C-H | C=C[C]=NCCl + [H] | 4.295 |
| C-H | C=CC=N[CH]Cl + [H] | 3.437 |

C=CCC=NCC

| bond | radicals formed | bond dissociation enthalpy (eV) |
| --- | --- | --- |
| C-C | [CH]=C + [CH2]C=NCC | 3.867 |
| C-C | [CH2]C=C + [CH]=NCC | 3.255 |
| C-N | C=CCC=[N] + [CH2]C | 3.256 |
| C-C | [CH2]N=CCC=C + [CH3] | 3.413 |
| C-H | [CH]=CCC=NCC + [H] | 4.842 |
| C-H | C=[C]CC=NCC + [H] | 4.696 |
| C-H | C=C[CH]C=NCC + [H] | 3.459 |
| C-H | C=CC[C]=NCC + [H] | 4.230 |
| C-H | C=CCC=N[CH]C + [H] | 3.723 |
| C-H | [CH2]CN=CCC=C + [H] | 4.431 |

C=CCC=NCN

| bond | radicals formed | bond dissociation enthalpy (eV) |
| --- | --- | --- |
| C-C | [CH]=C + [CH2]C=NCN | 3.867 |
| C-C | [CH2]C=C + [CH]=NCN | 3.254 |
| C-N | C=CCC=[N] + [CH2]N | 3.066 |
| C-N | [CH2]N=CCC=C + [NH2] | 3.336 |
| C-H | [CH]=CCC=NCN + [H] | 4.825 |
| C-H | C=[C]CC=NCN + [H] | 4.703 |
| C-H | C=C[CH]C=NCN + [H] | 3.360 |
| C-H | C=CC[C]=NCN + [H] | 4.211 |
| C-H | C=CCC=N[CH]N + [H] | 3.398 |
| N-H | C=CCC=NC[NH] + [H] | 4.387 |